## Calculated deprotonation enthalpies (isolated molecules, 298.15 K, machine-learned potential, ±0.5 kcal/mol)

### COCC1CC1CC#N

| ion formed | atom | deprotonation enthalpy (kcal/mol) |
| --- | --- | --- |
| COCC1CC1[CH-]C#N | C | 368.4 |

### COc1ccc(C2CC2S(C)=O)cc1

| ion formed | atom | deprotonation enthalpy (kcal/mol) |
| --- | --- | --- |
| COc1ccc(C2C[C-]2S(C)=O)cc1 | C | 371.1 |
| [CH2-]S(=O)C1CC1c1ccc(OC)cc1 | C | 372.1 |

### CP(C)C1CC1S

| ion formed | atom | deprotonation enthalpy (kcal/mol) |
| --- | --- | --- |
| CP(C)C1CC1[S-] | S | 348.4 |

### CS(=O)(=O)C1CC1

| ion formed | atom | deprotonation enthalpy (kcal/mol) |
| --- | --- | --- |
| [CH2-]S(=O)(=O)C1CC1 | C | 367.4 |
| CS(=O)(=O)[C-]1CC1 | C | 373.5 |